## Computed bond lengths and angles (isolated molecules, atoms numbered as in the SMILES, hydrogens last)

### CC(C)C(=O)CC(=O)C#N

bond    length (Å)
C1-C2   1.533
C2-C3   1.520
C2-C4   1.512
C4=O5   1.209
C4-C6   1.525
C6-C7   1.503
C7=O8   1.202
C7-C9   1.479
C9#N10  1.157

angle      value (degrees)
C1-C2-C3   111.3
C1-C2-C4   108.0
C3-C2-C4   111.2
C2-C4-O5   123.3
C2-C4-C6   116.6
O5-C4-C6   120.0
C4-C6-C7   110.6
C6-C7-O8   125.0
C6-C7-C9   114.5
O8-C7-C9   120.5
C7-C9-N10  176.7

### CC(=O)[C@@H]1CC[C@@H](C[C@@H]2CCCC[C@H]2B(O)O)SCC[C@H]1B(O)O

bond     length (Å)
C1-C2    1.510
C2=O3    1.217
C2-C4    1.518
C4-C5    1.540
C5-C6    1.528
C6-C7    1.531
C7-C8    1.537
C8-C9    1.538
C9-C10   1.528
C10-C11  1.525
C11-C12  1.524
C12-C13  1.525
C13-C14  1.538
C14-B15  1.578
B15-O16  1.366
B15-O17  1.368
C7-S18   1.829
S18-C19  1.808
C19-C20  1.527
C20-C21  1.555
C21-B22  1.600
B22-O23  1.354
B22-O24  1.368
C21-C4   1.543
C14-C9   1.544

angle      value (degrees)
C1-C2-O3   119.6
C1-C2-C4   120.3
O3-C2-C4   120.1
C2-C4-C5   112.5
C2-C4-C21  110.5
C5-C4-C21  117.3
C4-C5-C6   121.1
C5-C6-C7   117.3
C6-C7-C8   112.6
C6-C7-S18  110.8
C8-C7-S18  108.4
C7-C8-C9   117.5
C8-C9-C10  115.4
C8-C9-C14  113.1

### CC(=O)[C@@H]1CC[C@@H](C[C@H]2CCCC[C@H]2B(O)O)SCC[C@@H]1B(O)O

bond     length (Å)
C1-C2    1.506
C2=O3    1.216
C2-C4    1.519
C4-C5    1.554
C5-C6    1.528
C6-C7    1.541
C7-C8    1.536
C8-C9    1.537
C9-C10   1.535
C10-C11  1.527
C11-C12  1.525
C12-C13  1.525
C13-C14  1.533
C14-B15  1.582
B15-O16  1.364
B15-O17  1.366
C7-S18   1.820
S18-C19  1.813
C19-C20  1.525
C20-C21  1.541
C21-B22  1.586
B22-O23  1.369
B22-O24  1.368
C21-C4   1.540
C14-C9   1.537

angle      value (degrees)
C1-C2-O3   121.1
C1-C2-C4   117.6
O3-C2-C4   121.2
C2-C4-C5   106.6
C2-C4-C21  107.8
C5-C4-C21  119.7
C4-C5-C6   118.7
C5-C6-C7   118.9
C6-C7-C8   113.3
C6-C7-S18  115.1
C8-C7-S18  104.7
C7-C8-C9   112.3
C8-C9-C10  110.9
C8-C9-C14  113.4

### CC(=O)[C@@H]1CC[C@@H](C[C@H]2CCCC[C@H]2B(O)O)SCC[C@H]1B(O)O

bond     length (Å)
C1-C2    1.508
C2=O3    1.216
C2-C4    1.524
C4-C5    1.541
C5-C6    1.535
C6-C7    1.540
C7-C8    1.528
C8-C9    1.530
C9-C10   1.530
C10-C11  1.525
C11-C12  1.525
C12-C13  1.526
C13-C14  1.535
C14-B15  1.579
B15-O16  1.365
B15-O17  1.368
C7-S18   1.812
S18-C19  1.804
C19-C20  1.528
C20-C21  1.548
C21-B22  1.577
B22-O23  1.370
B22-O24  1.377
C21-C4   1.534
C14-C9   1.544

angle      value (degrees)
C1-C2-O3   120.0
C1-C2-C4   119.1
O3-C2-C4   120.8
C2-C4-C5   110.1
C2-C4-C21  108.7
C5-C4-C21  117.3
C4-C5-C6   115.0
C5-C6-C7   117.3
C6-C7-C8   109.3
C6-C7-S18  116.0
C8-C7-S18  113.5
C7-C8-C9   116.6
C8-C9-C10  113.1
C8-C9-C14  110.9

### CC(C)(C)c1cccc(/N=N/c2ccccc2O)c1

bond     length (Å)
C1-C2    1.526
C2-C3    1.533
C2-C4    1.533
C2-C5    1.524
C5:C6    1.393
C6:C7    1.398
C7:C8    1.382
C8:C9    1.397
C9-N10   1.419
N10=N11  1.261
N11-C12  1.401
C12:C13  1.401
C13:C14  1.380
C14:C15  1.397
C15:C16  1.384
C16:C17  1.396
C17-O18  1.340
C9:C19   1.389
C19:C5   1.399
C17:C12  1.412

angle      value (degrees)
C1-C2-C3   108.3
C1-C2-C4   108.4
C1-C2-C5   112.1
C3-C2-C4   109.3
C3-C2-C5   109.4
C4-C2-C5   109.2
C2-C5-C6   123.1
C2-C5-C19  119.5
C6-C5-C19  117.4
C5-C6-C7   121.2
C6-C7-C8   121.0
C7-C8-C9   118.3
C8-C9-N10  123.8
C8-C9-C19  120.7

### C=CCOCc1ccc([N+](=O)[O-])cc1

bond     length (Å)
C1=C2    1.332
C2-C3    1.496
C3-O4    1.424
O4-C5    1.413
C5-C6    1.509
C6:C7    1.392
C7:C8    1.390
C8:C9    1.384
C9-N10   1.468
N10=O11  1.222
N10-O12  1.222
C9:C13   1.388
C13:C14  1.386
C14:C6   1.396

angle       value (degrees)
C1-C2-C3    123.4
C2-C3-O4    112.4
C3-O4-C5    113.1
O4-C5-C6    112.8
C5-C6-C7    120.6
C5-C6-C14   120.0
C7-C6-C14   119.4
C6-C7-C8    120.8
C7-C8-C9    118.3
C8-C9-N10   118.8
C8-C9-C13   122.3
N10-C9-C13  118.9
C9-N10-O11  117.6
C9-N10-O12  117.6